Conformers of O=C(O)C/C=N\C(=O)CCl, computed (gas phase, atoms numbered as in the SMILES, hydrogens last, from a machine-learned potential, ±0.4 kJ/mol):

| conformer | shape | relative energy (kJ/mol) |
| --- | --- | --- |
| 1 | O1-C2-O3-H11 -179°; O1-C2-C4-C5 112°; C2-C4-C5-N6 101°; C5-N6-C7-O8 -61°; N6-C7-C9-Cl10 -68°; hydrogen bond O3-H···O8 1.81 Å | 0.00 |
| 2 | O1-C2-O3-H11 0°; O1-C2-C4-C5 10°; C2-C4-C5-N6 152°; C5-N6-C7-O8 72°; N6-C7-C9-Cl10 63° | 1.04 |
| 3 | O1-C2-O3-H11 2°; O1-C2-C4-C5 2°; C2-C4-C5-N6 -57°; C5-N6-C7-O8 -57°; N6-C7-C9-Cl10 -175° | 3.84 |
| 4 | O1-C2-O3-H11 0°; O1-C2-C4-C5 -145°; C2-C4-C5-N6 121°; C5-N6-C7-O8 79°; N6-C7-C9-Cl10 64° | 4.02 |